# Computed geometry and vibrations (gas phase, Å, at the energy minimum)

## C[C@H]1CO[C@H](CCO)[C@H]1[C@@](C)(C(N)=O)[C@@]12CCS[C@@H]1CCS2, C16H27NO3S2

Frequencies (harmonic, cm-1): 38, 53, 57, 70, 86, 99, 112, 128, 166, 170, 190, 198, 209, 212, 222, 249, 266, 280, 286, 301, 308, 333, 344, 356, 370, 380, 388, 420, 432, 463, 476, 492, 504, 538, 542, 581, 630, 638, 677, 684, 705, 712, 723, 746, 772, 792, 823, 834, 860, 878, 909, 912, 920, 946, 949, 957, 974, 981, 1002, 1017, 1027, 1032, 1036, 1053, 1072, 1082, 1088, 1092, 1101, 1121, 1128, 1142, 1155, 1168, 1171, 1189, 1199, 1203, 1208, 1231, 1249, 1260, 1275, 1290, 1299, 1305, 1316, 1330, 1336, 1346, 1359, 1364, 1366, 1378, 1387, 1394, 1398, 1408, 1415, 1424, 1428, 1470, 1478, 1484, 1491, 1497, 1508, 1509, 1517, 1520, 1524, 1530, 1625, 1739, 2984, 3021, 3026, 3038, 3039, 3055, 3062, 3068, 3074, 3076, 3080, 3081, 3096, 3105, 3106, 3108, 3112, 3118, 3131, 3132, 3140, 3142, 3150, 3194, 3520, 3676, 3843
Zero-point energy: 266.3 kcal/mol
Entropy at 298.15 K (vibrations below 60 cm^-1 counted as 60): 639.4 J/(mol K)
Rotational constants (GHz): 0.336, 0.224, 0.177

49
C16H27NO3S2
H 1.334 0.667 -2.369
H -1.249 2.401 0.822
H 0.977 3.780 0.665
C -0.637 1.999 -1.094
H 2.363 -0.489 1.501
S 0.486 1.249 2.023
C 2.022 2.052 -0.083
O -2.148 -2.431 -0.411
H -0.955 -4.268 1.016
H 2.641 2.134 2.629
C -1.213 -0.250 -0.121
H -0.284 -3.981 2.623
C -0.960 -1.774 0.046
H 1.551 -1.337 0.197
H 3.149 -0.399 -1.437
H -1.632 -2.047 2.054
C 1.866 3.199 0.913
O 1.018 -3.847 1.011
H 1.755 2.378 -1.086
H -2.154 -1.089 -2.756
H 2.728 3.867 0.879
H -0.156 -2.141 -0.589
H 0.047 -1.550 1.957
O -0.483 2.470 -2.207
C 2.057 -0.411 0.458
C -2.636 -0.198 -2.354
H -3.516 -1.378 0.746
H 4.129 -0.841 -0.032
H -1.640 3.588 -0.379
C -0.705 -2.190 1.490
H -3.678 -0.211 -2.675
N -1.367 2.648 -0.148
H 0.955 -0.967 -1.810
C -2.598 -0.193 -0.830
S 3.761 1.513 -0.106
H -2.170 0.684 -2.788
C 1.703 2.563 2.281
C -0.054 0.616 -0.705
H 1.669 -3.484 1.613
H -1.411 0.137 0.883
H -3.149 0.673 -0.465
C 0.545 0.024 -1.984
C 1.126 0.830 0.332
H -4.040 -1.850 -0.887
C -3.199 -1.485 -0.299
C -0.272 -3.642 1.585
C 3.312 -0.211 -0.379
H -0.203 -0.049 -2.763
H 1.315 3.245 3.034

## CC(=O)[C@H]1CCC[C@@H](Nc2ccnnc2)C[C@@H]1[Si](C)(C)C, C16H27N3OSi

Frequencies (harmonic, cm-1): 20, 32, 43, 55, 70, 80, 100, 114, 130, 144, 152, 157, 161, 172, 174, 190, 200, 222, 229, 248, 257, 274, 303, 321, 370, 376, 395, 398, 423, 470, 511, 528, 571, 609, 618, 636, 656, 678, 678, 698, 700, 710, 740, 757, 759, 772, 786, 833, 843, 844, 856, 862, 868, 879, 901, 908, 927, 951, 975, 980, 986, 1002, 1024, 1038, 1059, 1060, 1083, 1111, 1124, 1139, 1166, 1186, 1198, 1211, 1220, 1230, 1265, 1287, 1289, 1294, 1297, 1309, 1313, 1343, 1351, 1360, 1373, 1379, 1389, 1393, 1403, 1412, 1413, 1420, 1458, 1460, 1460, 1469, 1470, 1473, 1476, 1480, 1482, 1483, 1486, 1503, 1504, 1555, 1622, 1635, 1753, 3002, 3023, 3023, 3024, 3025, 3026, 3028, 3033, 3041, 3042, 3046, 3066, 3071, 3077, 3087, 3103, 3105, 3106, 3107, 3108, 3111, 3111, 3164, 3167, 3179, 3207, 3510
Zero-point energy: 258.5 kcal/mol
Entropy at 298.15 K (vibrations below 60 cm^-1 counted as 60): 666.5 J/(mol K)
Rotational constants (GHz): 0.348, 0.236, 0.199

48
C16H27N3OSi
H 5.367 0.257 -0.623
H -0.523 -2.650 3.445
H -1.003 -4.341 0.853
H -1.743 -1.528 2.860
C -0.678 -1.762 2.830
C 1.735 -2.541 1.133
H 1.303 -1.088 -1.189
H 0.369 0.262 0.640
H -0.949 0.455 -3.513
H 1.328 0.549 -2.815
C 3.340 0.843 -1.035
C -3.040 1.409 1.967
N 3.738 2.344 1.242
H 2.357 -1.706 1.461
H -3.942 1.183 1.398
C -0.665 1.229 -2.795
C -1.081 -3.412 0.286
N 1.080 1.783 -1.184
H -0.269 -1.254 -1.927
H -2.356 -0.696 0.673
C -1.878 1.567 -1.937
H -0.737 -3.615 -0.729
N 4.739 1.575 0.793
Si -0.068 -2.056 1.086
H -2.967 0.665 2.762
H -2.665 1.914 -2.608
C 0.568 0.733 -2.052
H -3.105 2.401 2.403
H -2.139 -3.148 0.234
H -0.138 -0.937 3.299
C 4.527 0.862 -0.308
C -1.821 1.296 1.094
C -1.721 0.065 0.206
H -2.448 -0.504 -1.739
H 1.891 -3.366 1.830
H 2.097 -2.863 0.156
C -2.436 0.399 -1.124
C 2.589 2.379 0.593
H -1.658 2.412 -1.281
H 1.828 3.021 1.024
H 0.384 2.157 -0.549
H 3.253 0.223 -1.914
C 0.334 -0.595 -1.297
C -0.264 -0.454 0.106
H -0.381 2.112 -3.371
H -3.482 0.610 -0.885
C 2.305 1.646 -0.579
O -0.971 2.166 1.083

## CO/C=C/C=C/C=C/c1ccccc1, C13H14O

Frequencies (harmonic, cm-1): 23, 37, 45, 90, 125, 144, 187, 224, 258, 260, 278, 332, 367, 405, 409, 463, 509, 516, 627, 628, 661, 700, 758, 820, 847, 852, 854, 886, 925, 933, 968, 980, 986, 1001, 1015, 1016, 1049, 1100, 1157, 1172, 1174, 1184, 1194, 1201, 1234, 1246, 1261, 1294, 1324, 1325, 1332, 1353, 1362, 1390, 1476, 1484, 1503, 1516, 1532, 1622, 1642, 1649, 1676, 1692, 3023, 3091, 3137, 3140, 3143, 3156, 3164, 3172, 3181, 3191, 3191, 3194, 3198, 3208
Zero-point energy: 146.5 kcal/mol
Entropy at 298.15 K (vibrations below 60 cm^-1 counted as 60): 486.7 J/(mol K)
Rotational constants (GHz): 3.642, 0.164, 0.157

28
C13H14O
H 1.283 -0.828 1.488
C 0.142 1.977 5.232
C 0.371 0.668 2.755
H -1.747 0.108 -4.391
C 1.224 0.356 3.819
C -1.004 -0.679 -4.386
H 0.052 2.482 6.183
C -0.720 2.294 4.184
H 1.058 -1.910 -5.484
O -0.901 -1.249 -5.604
C 0.116 -0.521 -0.885
H 1.787 0.745 5.849
H -1.279 0.524 -2.053
H -0.183 -3.117 -5.068
H 0.028 -2.606 -6.759
C 1.114 1.003 5.045
C -0.317 -0.987 -3.272
C -0.113 0.213 0.335
H 0.421 -1.777 -3.270
C 0.542 -0.036 1.486
H -1.484 3.046 4.322
H -1.293 1.905 2.166
H 1.984 -0.402 3.678
C 0.060 -2.281 -5.725
H 0.858 -1.313 -0.859
C -0.538 -0.269 -2.038
C -0.609 1.649 2.962
H -0.852 1.005 0.290

## CO/C=C/C=C/C=C\c1ccccc1, C13H14O

Frequencies (harmonic, cm-1): 30, 41, 55, 88, 118, 172, 206, 224, 240, 257, 289, 373, 391, 414, 429, 464, 507, 548, 626, 642, 701, 714, 747, 785, 827, 834, 862, 879, 936, 942, 975, 980, 991, 1004, 1015, 1020, 1049, 1094, 1103, 1172, 1179, 1183, 1190, 1199, 1217, 1240, 1258, 1282, 1323, 1327, 1333, 1357, 1367, 1446, 1476, 1481, 1503, 1515, 1531, 1617, 1633, 1651, 1674, 1689, 3026, 3095, 3136, 3141, 3163, 3164, 3171, 3174, 3182, 3192, 3192, 3196, 3200, 3208
Zero-point energy: 146.7 kcal/mol
Entropy at 298.15 K (vibrations below 60 cm^-1 counted as 60): 484.8 J/(mol K)
Rotational constants (GHz): 1.496, 0.231, 0.206

28
C13H14O
C -2.361 1.089 2.295
C 1.101 0.017 -0.229
C -2.693 0.480 3.500
C -1.692 -0.090 4.279
C 1.570 -0.548 -3.833
H -0.908 -0.218 -4.699
C 0.941 -0.441 -2.649
H -0.627 -1.326 -6.063
C 1.860 0.345 0.956
H 0.041 -0.178 -0.123
H 2.103 0.675 2.999
H -0.123 -0.613 -2.562
C -0.363 -1.101 -5.036
H -3.130 1.557 1.696
H -1.939 -0.556 5.222
H 2.730 0.096 -1.552
C 1.665 -0.092 -1.449
O 1.032 -0.862 -5.028
H 2.935 0.405 0.823
C -0.027 0.523 2.623
H -0.786 1.620 0.941
C -1.041 1.114 1.862
H 2.634 -0.380 -3.922
H -3.720 0.465 3.837
C -0.372 -0.061 3.847
C 1.381 0.530 2.204
H -0.614 -1.947 -4.395
H 0.405 -0.503 4.457

## CO/C=C/C=C\C=C/c1ccccc1, C13H14O

Frequencies (harmonic, cm-1): 24, 40, 63, 84, 105, 168, 194, 236, 246, 269, 300, 350, 393, 414, 451, 481, 569, 590, 626, 635, 706, 723, 756, 786, 805, 827, 842, 863, 938, 949, 981, 983, 991, 1002, 1010, 1015, 1028, 1051, 1102, 1152, 1172, 1184, 1198, 1201, 1216, 1245, 1258, 1280, 1308, 1330, 1357, 1362, 1403, 1468, 1475, 1489, 1503, 1515, 1531, 1610, 1626, 1650, 1669, 1686, 3025, 3094, 3147, 3151, 3165, 3170, 3173, 3181, 3187, 3192, 3195, 3201, 3208, 3214
Zero-point energy: 146.9 kcal/mol
Entropy at 298.15 K (vibrations below 60 cm^-1 counted as 60): 482.8 J/(mol K)
Rotational constants (GHz): 2.563, 0.208, 0.197

28
C13H14O
C -1.367 0.944 0.513
O 5.261 0.683 -0.453
C 5.088 1.838 0.348
C -3.757 0.462 0.111
C 1.779 -0.532 -0.860
C -4.831 -0.407 -0.021
H 4.366 -0.851 -1.383
C -3.377 -2.264 0.438
H -3.227 -3.325 0.585
H -0.233 -1.071 -0.990
H 6.078 2.249 0.506
H -5.479 -2.455 0.040
H -5.814 -0.016 -0.243
C -4.644 -1.776 0.137
H -3.906 1.527 -0.010
C -2.470 -0.017 0.384
H 4.638 1.578 1.308
C -0.084 0.783 0.125
C 4.137 0.012 -0.772
C -2.300 -1.394 0.563
C 2.874 0.307 -0.420
H 2.055 -1.396 -1.453
H -1.636 1.899 0.950
H 2.663 1.168 0.196
H -1.327 -1.780 0.832
C 0.466 -0.345 -0.598
H 0.586 1.609 0.328
H 4.459 2.570 -0.160

## CO/C=C/C=C\C=C\c1ccccc1, C13H14O

Frequencies (harmonic, cm-1): 16, 42, 55, 89, 125, 147, 166, 240, 257, 270, 282, 327, 355, 408, 433, 466, 538, 591, 627, 630, 672, 700, 753, 787, 838, 849, 855, 870, 926, 941, 974, 983, 985, 999, 1005, 1016, 1049, 1059, 1101, 1169, 1174, 1184, 1200, 1204, 1232, 1250, 1265, 1292, 1306, 1336, 1344, 1360, 1363, 1452, 1476, 1486, 1503, 1516, 1532, 1618, 1631, 1648, 1673, 1687, 3023, 3091, 3140, 3148, 3164, 3166, 3171, 3172, 3181, 3191, 3195, 3198, 3208, 3211
Zero-point energy: 146.7 kcal/mol
Entropy at 298.15 K (vibrations below 60 cm^-1 counted as 60): 487.2 J/(mol K)
Rotational constants (GHz): 1.544, 0.226, 0.197

28
C13H14O
C -1.872 1.017 2.154
C 1.908 0.041 -3.346
C -1.031 2.043 0.037
H -2.464 -1.471 3.252
H -1.045 2.918 -0.601
C 1.669 -1.250 -1.336
H 3.625 -2.871 -3.582
H -3.189 2.091 3.423
C -2.634 1.179 3.250
C -1.768 2.073 1.171
H 3.119 -0.827 -4.887
H 2.695 -3.126 -1.301
C -2.145 -0.931 4.146
H -1.066 -0.774 4.108
C 2.999 -2.097 -3.162
H 1.282 -1.375 -0.335
C 2.715 -0.950 -3.892
H -1.326 0.098 2.000
C 0.512 0.976 -1.544
C -0.212 0.940 -0.408
H 0.463 1.874 -2.152
H -2.336 2.973 1.378
H -2.403 -1.502 5.031
C 1.365 -0.091 -2.064
O -2.828 0.304 4.257
H 1.687 0.931 -3.921
C 2.473 -2.240 -1.880
H -0.192 0.046 0.203